# Isomers (calculated, gas phase, 298.15 K, ±0.9 kJ/mol)

## C4H6N2O

isomer,ΔH relative to the lowest isomer listed (kJ/mol)
N#CC[C@@H]1N[C@@H]1O,0.0
N#CC[C@@H]1N[C@H]1O,1.4

## C11H13NO2

isomer,ΔH relative to the lowest isomer listed (kJ/mol)
NC(=O)CO/C=C\Cc1ccccc1,0.0
NC(=O)CO/C=C/Cc1ccccc1,4.2